## Electron affinities of radicals, computed (isolated molecules, 298.15 K, ±0.5 kcal/mol)

{"radical": "CC(=O)C(N)C(=O)N[CH]C#N", "anion": "CC(=O)C(N)C(=O)N[CH-]C#N", "electron_affinity_kcal_per_mol": 38.0}
{"radical": "CC(=O)C(N)C(=O)N[CH]C(N)=O", "anion": "CC(=O)C(N)C(=O)N[CH-]C(N)=O", "electron_affinity_kcal_per_mol": 38.0}
{"radical": "CC(=O)[C](N)C(=O)NCC(C)(C)C", "anion": "CC(=O)[C-](N)C(=O)NCC(C)(C)C", "electron_affinity_kcal_per_mol": 43.5}
{"radical": "CC(=O)C([NH])C(=O)NCC(C)(C)C", "anion": "CC(=O)C([NH-])C(=O)NCC(C)(C)C", "electron_affinity_kcal_per_mol": 47.0}
{"radical": "CC(=O)C([NH])C(=O)NCC(N)=O", "anion": "CC(=O)C([NH-])C(=O)NCC(N)=O", "electron_affinity_kcal_per_mol": 56.6}
{"radical": "[CH2]C(=O)C(N)C(=O)NCC(C)(C)C", "anion": "[CH2-]C(=O)C(N)C(=O)NCC(C)(C)C", "electron_affinity_kcal_per_mol": 56.7}
{"radical": "CC(=O)[C](N)C(=O)NCC(N)=O", "anion": "CC(=O)[C-](N)C(=O)NCC(N)=O", "electron_affinity_kcal_per_mol": 57.3}
{"radical": "CC(=O)[C](N)C(=O)NCC#N", "anion": "CC(=O)[C-](N)C(=O)NCC#N", "electron_affinity_kcal_per_mol": 57.6}
{"radical": "[CH2]C(=O)C(N)C(=O)NCC(N)=O", "anion": "[CH2-]C(=O)C(N)C(=O)NCC(N)=O", "electron_affinity_kcal_per_mol": 61.9}
{"radical": "[CH2]C(=O)C(N)C(=O)NCC#N", "anion": "[CH2-]C(=O)C(N)C(=O)NCC#N", "electron_affinity_kcal_per_mol": 63.5}
{"radical": "CC(=O)C(N)C(=O)[N]CC(C)(C)C", "anion": "CC(=O)C(N)C(=O)[N-]CC(C)(C)C", "electron_affinity_kcal_per_mol": 76.0}
{"radical": "CC(=O)C(N)C(=O)NCC([NH])=O", "anion": "CC(=O)C(N)C(=O)NCC([NH-])=O", "electron_affinity_kcal_per_mol": 78.0}
{"radical": "CC(=O)C(N)C(=O)[N]CC(N)=O", "anion": "CC(=O)C(N)C(=O)[N-]CC(N)=O", "electron_affinity_kcal_per_mol": 87.1}
{"radical": "CC(=O)C(N)C(=O)[N]CC#N", "anion": "CC(=O)C(N)C(=O)[N-]CC#N", "electron_affinity_kcal_per_mol": 89.2}